**Proton affinities (calculated, isolated molecules, 298.15 K, from a machine-learned potential, ±0.02 eV)**

**O=C1CC(Cl)CN1C(F)(F)F**

ion formed: atom | proton affinity (eV)
[OH+]=C1CC(Cl)CN1C(F)(F)F: O | 8.553

**O=C1CC(Cl)CN1C1CC1**

[OH+]=C1CC(Cl)CN1C1CC1: O | 9.348

**O=C1CC(Cl)CN1Cc1ccccc1**

[OH+]=C1CC(Cl)CN1Cc1ccccc1: O | 9.412

**O=C1CC(Cl)CN1O**

ON1CC(Cl)CC1=[OH+]: O | 8.960

**O=C1CC(Cl)CN1S**

[OH+]=C1CC(Cl)CN1S: O | 9.050

**O=C1CC(Cl)CN1c1ccccc1**

[OH+]=C1CC(Cl)CN1c1ccccc1: O | 9.313

**O=C1CC(F)CN1Br**

[OH+]=C1CC(F)CN1Br: O | 8.927

**O=C1CC(F)CN1C1CC1**

[OH+]=C1CC(F)CN1C1CC1: O | 9.345

**O=C1CC(F)CN1Cl**

[OH+]=C1CC(F)CN1Cl: O | 8.843

**O=C1CC(F)CN1[N+](=O)[O-]**

O=[N+]([O-])N1CC(F)CC1=[OH+]: O | 8.555

**O=C1CC(O)CN1C(F)(F)F**

OC1CC(=[OH+])N(C(F)(F)F)C1: O | 8.756
O=C1CC([OH2+])CN1C(F)(F)F: O | 7.596

**O=C1CC(O)CN1F**

OC1CC(=[OH+])N(F)C1: O | 8.857
O=C1CC([OH2+])CN1F: O | 7.604